## Calculated reaction enthalpies from bond strengths (isolated molecules, 298.15 K, bond dissociation enthalpies in kJ/mol, ±3 kJ/mol)

OCc1c[nH]c2cc(Cc3ccccc3)ccc12 + ClCl -> OCc1c[nH]c2cc(Cc3ccc(Cl)cc3)ccc12 + Cl
Broken: C-H in OCc1c[nH]c2cc(Cc3ccccc3)ccc12 472.0, Cl-Cl in ClCl 242.0
Formed: C-Cl in OCc1c[nH]c2cc(Cc3ccc(Cl)cc3)ccc12 406.3, H-Cl in Cl 431.1
ΔH = 714.0 - 837.4 = -123.4 kJ/mol